Relaxed molecules, calculated positions (Å). Atoms in the order of the SMILES, hydrogens last

C/C=C/C=C/C=C/c1ccco1:

Positions:
C1 2.792 1.818 4.444
C2 1.715 1.723 3.415
C3 1.702 0.837 2.408
C4 0.650 0.759 1.419
C5 0.639 -0.132 0.406
C6 -0.405 -0.210 -0.583
C7 -0.400 -1.106 -1.590
C8 -1.421 -1.220 -2.596
C9 -1.556 -2.060 -3.664
C10 -2.779 -1.705 -4.310
C11 -3.294 -0.677 -3.592
O12 -2.484 -0.366 -2.545
H13 3.570 1.077 4.269
H14 2.390 1.662 5.447
H15 3.253 2.807 4.440
H16 0.890 2.424 3.497
H17 2.520 0.129 2.313
H18 -0.169 1.465 1.509
H19 1.460 -0.837 0.318
H20 -1.230 0.489 -0.502
H21 0.418 -1.809 -1.680
H22 -0.865 -2.835 -3.944
H23 -3.215 -2.150 -5.186
H24 -4.185 -0.084 -3.687

Bonds of each atom but hydrogen, with their lengths:
C1: C2 1.493, H13 1.089, H14 1.092, H15 1.091
C2: C1 1.493, C3 1.341, H16 1.086
C3: C2 1.341, C4 1.446, H17 1.086
C4: C3 1.446, C5 1.349, H18 1.085
C5: C4 1.349, C6 1.440, H19 1.086
C6: C5 1.440, C7 1.348, H20 1.084
C7: C6 1.348, C8 1.438, H21 1.082
C8: C7 1.438, C9 1.365, O12 1.365
C9: C8 1.365, C10 1.428, H22 1.075
C10: C9 1.428, C11 1.356, H23 1.075
C11: C10 1.356, O12 1.360, H24 1.075
O12: C8 1.365, C11 1.360

Angles: C1–C2–C3 125°, C2–C3–C4 124°, C3–C4–C5 124°, C4–C5–C6 124°, C5–C6–C7 123°, C6–C7–C8 125°, C7–C8–C9 132°, C7–C8–O12 119°, C9–C8–O12 110°, C8–C9–C10 107°, C9–C10–C11 106°, C10–C11–O12 111°, C8–O12–C11 107°

C2=C3 E: C1 and C4 on opposite sides
C4=C5 E: C3 and C6 on opposite sides
C6=C7 E: C5 and C8 on opposite sides

CO[C@@H]1COC(=O)[C@H]1NC(C)=O:

Positions:
C1 0.847 0.809 -2.221
O2 1.055 -0.556 -1.885
C3 1.206 -0.782 -0.519
C4 1.654 -2.227 -0.338
O5 1.270 -2.590 1.000
C6 0.316 -1.753 1.444
O7 -0.111 -1.772 2.561
C8 -0.061 -0.772 0.343
N9 -0.498 0.464 0.932
C10 -1.586 1.125 0.427
C11 -2.138 2.224 1.296
O12 -2.062 0.849 -0.659
H13 -0.138 1.144 -1.901
H14 1.621 1.435 -1.769
H15 0.919 0.874 -3.302
H16 1.937 -0.087 -0.085
H17 2.726 -2.369 -0.426
H18 1.134 -2.863 -1.054
H19 -0.877 -1.194 -0.254
H20 -0.330 0.557 1.921
H21 -1.502 2.453 2.148
H22 -3.118 1.917 1.653
H23 -2.268 3.115 0.687

Bonds of each atom but hydrogen, with their lengths:
C1: O2 1.421, H13 1.089, H14 1.093, H15 1.085
O2: C1 1.421, C3 1.393
C3: O2 1.393, C4 1.524, C8 1.532, H16 1.098
C4: C3 1.524, O5 1.439, H17 1.085, H18 1.090
O5: C4 1.439, C6 1.345
C6: O5 1.345, O7 1.196, C8 1.522
O7: C6 1.196
C8: C3 1.532, C6 1.522, N9 1.437, H19 1.096
N9: C8 1.437, C10 1.370, H20 1.007
C10: N9 1.370, C11 1.506, O12 1.217
C11: C10 1.506, H21 1.088, H22 1.087, H23 1.087
O12: C10 1.217

Angles: C1–O2–C3 114°, O2–C3–C4 108°, O2–C3–C8 117°, C4–C3–C8 101°, C3–C4–O5 106°, C4–O5–C6 110°, O5–C6–O7 123°, O5–C6–C8 110°, O7–C6–C8 127°, C3–C8–C6 101°, C3–C8–N9 119°, C6–C8–N9 109°, C8–N9–C10 120°, N9–C10–C11 116°, N9–C10–O12 122°, C11–C10–O12 122°